# Bonds broken and formed, calculated (gas phase, 298.15 K, bond dissociation enthalpies in kJ/mol, machine-learned potential, ±2 kJ/mol)

CC(C)CCCC=O + CCl → CC=O + CC(C)CCCCl: ΔH -8.4 kJ/mol
  broken: C-C in CC(C)CCCC=O 350.7, C-Cl in CCl 349.7
  formed: C-C in CC=O 353.0, C-Cl in CC(C)CCCCl 355.8

COC(Cc1ccc(C#N)cc1)N=O + O → N#Cc1ccc(CO)cc1 + COCN=O: ΔH 75.7 kJ/mol
  broken: C-C in COC(Cc1ccc(C#N)cc1)N=O 202.0, O-H in O 496.4
  formed: C-O in N#Cc1ccc(CO)cc1 335.3, C-H in COCN=O 287.4